# Computed bond dissociation enthalpies of ClCOCBr (gas phase, 298.15 K, from a machine-learned potential, ±0.4 kcal/mol)

bond	radicals formed	bond dissociation enthalpy (kcal/mol)
C-Cl	[Cl] + [CH2]OCBr	83.8
C-O	[CH2]Cl + [O]CBr	85.4
C-O	[O]CCl + [CH2]Br	85.9
C-Br	[CH2]OCCl + [Br]	69.6
C-H	Cl[CH]OCBr + [H]	98.1
C-H	ClCO[CH]Br + [H]	98.7